Computed reaction energies (isolated molecules, 298.15 K, ±0.7 kcal/mol)

reaction                                                                       type                                                heat of reaction (kcal/mol)  ΔG (kcal/mol)
CC(=O)c1ccc(F)cn1 + NO → CC(=NO)c1ccc(F)cn1 + O                                oxime formation                                     -10.8                        -9.3
CC(=O)c1ccc(F)cn1 + O → CC(O)(O)c1ccc(F)cn1                                    hydration of the carbonyl group                     -4.1                         7.9
CC(=O)c1ccc(F)cn1 + CO → COC(C)(O)c1ccc(F)cn1                                  addition of methanol to the carbonyl group          -8.6                         5.0
CC(=O)c1ccc(N(C)C)cn1 + C#N → CN(C)c1ccc(C(C)(O)C#N)nc1                        addition of hydrogen cyanide to the carbonyl group  -9.3                         2.6
CC(=O)c1ccc(N(C)C)cn1 + ClCl → CN(C)c1ccc(C(=O)CCl)nc1 + Cl                    chlorination of a saturated carbon                  -24.9                        -24.2
CC(=O)c1ccc(N(C)C)cn1 + O[N+](=O)[O-] → CC(=O)c1ncc(N(C)C)cc1[N+](=O)[O-] + O  nitration of the aromatic ring with nitric acid     -22.1                        -20.8
CC(=O)c1ccc(N(C)C)cn1 + NO → CC(=NO)c1ccc(N(C)C)cn1 + O                        oxime formation                                     -9.7                         -8.2
CC(=O)c1ccc(N)cn1 + NO → CC(=NO)c1ccc(N)cn1 + O                                oxime formation                                     -6.9                         -5.0
CC(=O)c1ccc(N)cn1 + ClCl → CC(=O)c1cc(Cl)c(N)cn1 + Cl                          chlorination of the aromatic ring                   -30.1                        -29.4
CC(=O)c1ccc(N)cn1 + CO → COC(C)(O)c1ccc(N)cn1                                  addition of methanol to the carbonyl group          -7.9                         5.6
CC(=O)c1ccc(N)cn1 + ClCl → Nc1ccc(C(=O)CCl)nc1 + Cl                            chlorination of a saturated carbon                  -24.7                        -24.0
CC(=O)c1ccc(N)nc1 + ClCl → CC(=O)c1cnc(N)c(Cl)c1 + Cl                          chlorination of the aromatic ring                   -29.5                        -29.0
CC(=O)c1ccc(N)nc1 + ClCl → CC(=O)c1ccc(N)nc1Cl + Cl                            chlorination of the aromatic ring                   -26.9                        -26.0
CC(=O)c1ccc(N)nc1 + CO → COC(C)(O)c1ccc(N)nc1                                  addition of methanol to the carbonyl group          -5.4                         7.8
CC(=O)c1ccc(N)nc1 + O[N+](=O)[O-] → CC(=O)c1cnc(N)cc1[N+](=O)[O-] + O          nitration of the aromatic ring with nitric acid     -21.7                        -20.2